Conformers of CS(=O)(=O)[C@@H]1CCO[C@H](C#Cc2ccc(C(F)F)cc2N)C1, calculated (gas phase, atoms numbered as in the SMILES, hydrogens last, ±0.1 kcal/mol)

| conformer | shape | ΔE (kcal/mol) |
| --- | --- | --- |
| 1 | C1-S2-C5-C6 -173°; C14-C15-C16-F17 37°; C19-C20-N21-H36 -25°; S2 on C5 equatorial; C10 on C9 equatorial | 0.00 |
| 2 | C1-S2-C5-C6 -64°; C14-C15-C16-F17 38°; C19-C20-N21-H36 -162°; S2 on C5 equatorial; C10 on C9 equatorial | 0.26 |
| 3 | C1-S2-C5-C6 63°; C14-C15-C16-F17 70°; C19-C20-N21-H36 -25°; S2 on C5 equatorial; C10 on C9 equatorial | 0.55 |
| 4 | C1-S2-C5-C6 63°; C14-C15-C16-F17 151°; C19-C20-N21-H36 -162°; S2 on C5 equatorial; C10 on C9 equatorial | 0.58 |
| 5 | C1-S2-C5-C6 -60°; C14-C15-C16-F17 157°; C19-C20-N21-H36 161° | 3.61 |